Enthalpies of homolysis (calculated, gas phase, 298.15 K, ±0.6 kcal/mol):

O=C1CC(c2ccccc2)CN1Br:

bond: radicals formed; enthalpy of homolysis (kcal/mol)
C-C: O=C1C[CH]CN1Br + [c]1ccccc1 (phenyl radical); 101.4
Br-N: O=C1CC(c2ccccc2)C[N]1 + [Br] (bromine atom); 54.5
C-H: O=C1[CH]C(c2ccccc2)CN1Br + [H] (hydrogen atom); 95.2
C-H: O=C1C[C](c2ccccc2)CN1Br + [H] (hydrogen atom); 85.6
C-H: O=C1CC(c2[c]cccc2)CN1Br + [H] (hydrogen atom); 112.0
C-H: O=C1CC(c2c[c]ccc2)CN1Br + [H] (hydrogen atom); 112.8
C-H: O=C1CC(c2cc[c]cc2)CN1Br + [H] (hydrogen atom); 113.2
C-H: O=C1CC(c2ccccc2)[CH]N1Br + [H] (hydrogen atom); 94.3

O=C1CC(c2ccccc2)CN1C(F)(F)F:

C-C: O=C1C[CH]CN1C(F)(F)F + [c]1ccccc1 (phenyl radical); 101.0
C-N: O=C1CC(c2ccccc2)C[N]1 + F[C](F)F; 101.4
C-F: O=C1CC(c2ccccc2)CN1[C](F)F + [F] (fluorine atom); 125.2
C-H: O=C1[CH]C(c2ccccc2)CN1C(F)(F)F + [H] (hydrogen atom); 95.0
C-H: O=C1C[C](c2ccccc2)CN1C(F)(F)F + [H] (hydrogen atom); 85.4
C-H: O=C1CC(c2[c]cccc2)CN1C(F)(F)F + [H] (hydrogen atom); 112.9
C-H: O=C1CC(c2c[c]ccc2)CN1C(F)(F)F + [H] (hydrogen atom); 112.9
C-H: O=C1CC(c2cc[c]cc2)CN1C(F)(F)F + [H] (hydrogen atom); 113.2
C-H: O=C1CC(c2ccccc2)[CH]N1C(F)(F)F + [H] (hydrogen atom); 95.3

O=C1CC(c2ccccc2)CN1CO:

C-C: O=C1C[CH]CN1CO + [c]1ccccc1 (phenyl radical); 100.8
C-N: O=C1CC(c2ccccc2)C[N]1 + [CH2]O; 96.2
C-O: [CH2]N1CC(c2ccccc2)CC1=O + [OH] (hydroxyl radical); 91.3
C-H: O=C1[CH]C(c2ccccc2)CN1CO + [H] (hydrogen atom); 95.0
C-H: O=C1C[C](c2ccccc2)CN1CO + [H] (hydrogen atom); 85.1
C-H: O=C1CC(c2[c]cccc2)CN1CO + [H] (hydrogen atom); 112.1
C-H: O=C1CC(c2c[c]ccc2)CN1CO + [H] (hydrogen atom); 112.7
C-H: O=C1CC(c2cc[c]cc2)CN1CO + [H] (hydrogen atom); 113.1
C-H: O=C1CC(c2ccccc2)[CH]N1CO + [H] (hydrogen atom); 93.2
C-H: O=C1CC(c2ccccc2)CN1[CH]O + [H] (hydrogen atom); 91.5
O-H: [O]CN1CC(c2ccccc2)CC1=O + [H] (hydrogen atom); 106.9

O=C1CC(c2ccccc2)CN1F:

C-C: O=C1C[CH]CN1F + [c]1ccccc1 (phenyl radical); 101.7
F-N: O=C1CC(c2ccccc2)C[N]1 + [F] (fluorine atom); 70.3
C-H: O=C1[CH]C(c2ccccc2)CN1F + [H] (hydrogen atom); 94.6
C-H: O=C1C[C](c2ccccc2)CN1F + [H] (hydrogen atom); 86.1
C-H: O=C1CC(c2[c]cccc2)CN1F + [H] (hydrogen atom); 112.9
C-H: O=C1CC(c2c[c]ccc2)CN1F + [H] (hydrogen atom); 112.9
C-H: O=C1CC(c2cc[c]cc2)CN1F + [H] (hydrogen atom); 113.2
C-H: O=C1CC(c2ccccc2)[CH]N1F + [H] (hydrogen atom); 95.7

O=C1CC(c2ccccc2)CN1O:

C-C: O=C1C[CH]CN1O + [c]1ccccc1 (phenyl radical); 101.3
N-O: O=C1CC(c2ccccc2)C[N]1 + [OH] (hydroxyl radical); 69.6
C-H: O=C1[CH]C(c2ccccc2)CN1O + [H] (hydrogen atom); 94.5
C-H: O=C1C[C](c2ccccc2)CN1O + [H] (hydrogen atom); 85.6
C-H: O=C1CC(c2[c]cccc2)CN1O + [H] (hydrogen atom); 112.1
C-H: O=C1CC(c2c[c]ccc2)CN1O + [H] (hydrogen atom); 112.8
C-H: O=C1CC(c2cc[c]cc2)CN1O + [H] (hydrogen atom); 113.2
C-H: O=C1CC(c2ccccc2)[CH]N1O + [H] (hydrogen atom); 93.4
O-H: [O]N1CC(c2ccccc2)CC1=O + [H] (hydrogen atom); 80.0

O=C1CC(c2ccccc2)CN1S:

C-C: O=C1C[CH]CN1S + [c]1ccccc1 (phenyl radical); 100.2
N-S: O=C1CC(c2ccccc2)C[N]1 + [SH] (sulfanyl radical); 70.3
C-H: O=C1[CH]C(c2ccccc2)CN1S + [H] (hydrogen atom); 95.1
C-H: O=C1C[C](c2ccccc2)CN1S + [H] (hydrogen atom); 84.4
C-H: O=C1CC(c2[c]cccc2)CN1S + [H] (hydrogen atom); 111.2
C-H: O=C1CC(c2c[c]ccc2)CN1S + [H] (hydrogen atom); 112.7
C-H: O=C1CC(c2cc[c]cc2)CN1S + [H] (hydrogen atom); 112.4
C-H: O=C1CC(c2ccccc2)[CH]N1S + [H] (hydrogen atom); 93.3
S-H: O=C1CC(c2ccccc2)CN1[S] + [H] (hydrogen atom); 74.1